# Electron affinities of radicals (computed, gas phase, 298.15 K, from a machine-learned potential, ±2 kJ/mol)

radical,anion,electron affinity (kJ/mol)
COC(=O)[C]1CC(O)CCC1C(C)C,COC(=O)[C-]1CC(O)CCC1C(C)C,164.6
[CH2]C(=O)NC1CCC(O)C(C(=O)OC)C1,[CH2-]C(=O)NC1CCC(O)C(C(=O)OC)C1,167.0
COC(=O)[C]1CCC(Br)C(SC)C1,COC(=O)[C-]1CCC(Br)C(SC)C1,175.5
[CH2]C(=O)OC1CCC(Cl)C(C(=O)OC)C1,[CH2-]C(=O)OC1CCC(Cl)C(C(=O)OC)C1,198.4
COC(=O)C1CC(Cl)CC[C]1C(C)=O,COC(=O)C1CC(Cl)CC[C-]1C(C)=O,201.9
[CH2]C(=O)C1CCC(Cl)CC1C(=O)OC,[CH2-]C(=O)C1CCC(Cl)CC1C(=O)OC,208.4
COC(=O)[C]1CC(Cl)CCC1C(C)=O,COC(=O)[C-]1CC(Cl)CCC1C(C)=O,214.0
COC(=O)C1CC([O])CCC1C(C)C,COC(=O)C1CC([O-])CCC1C(C)C,216.7
COC(=O)[C]1CC(NC(C)=O)CCC1O,COC(=O)[C-]1CC(NC(C)=O)CCC1O,223.8
COC(=O)C1CC(NC(C)=O)CCC1[O],COC(=O)C1CC(NC(C)=O)CCC1[O-],257.4
COC(=O)C1CC([N]C(C)=O)CCC1O,COC(=O)C1CC([N-]C(C)=O)CCC1O,285.6